# Calculated bonds broken and formed (gas phase, 298.15 K, bond dissociation enthalpies in kJ/mol, ±2 kJ/mol)

CC#CCC(Cl)C=O + S → CC#CCC(S)C=O + Cl; broken C-Cl in CC#CCC(Cl)C=O 309, S-H in S 380; formed C-S in CC#CCC(S)C=O 275, Cl-H in Cl 431; ΔH 689 - 706 = -17 kJ/mol

CC#CCC(N)C=O + Cl → CC#CCC(N)Cl + C=O; broken C-C in CC#CCC(N)C=O 322, Cl-H in Cl 431; formed C-Cl in CC#CCC(N)Cl 346, C-H in C=O 368; ΔH 753 - 714 = 39 kJ/mol

CC(=O)C(C)C=O + C → CCC(C=O)C(C)=O + [H][H]; broken C-H in CC(=O)C(C)C=O 429, C-H in C 438; formed C-C in CCC(C=O)C(C)=O 379, H-H in [H][H] 435; ΔH 867 - 814 = 53 kJ/mol

CC(=O)CCC(C)C=O + OO → CC(C=O)CCC(=O)O + CO; broken C-C in CC(=O)CCC(C)C=O 355, O-O in OO 210; formed C-O in CC(C=O)CCC(=O)O 455, C-O in CO 384; ΔH 565 - 839 = -274 kJ/mol

CC(=O)CCCC=O + O → CO + O=CCCCC=O; broken C-C in CC(=O)CCCC=O 355, O-H in O 496; formed C-O in CO 384, C-H in O=CCCCC=O 375; ΔH 851 - 759 = 92 kJ/mol

CC(=O)NCCC=O + S → O=CCS + CNC(C)=O; broken C-C in CC(=O)NCCC=O 329, S-H in S 380; formed C-S in O=CCS 281, C-H in CNC(C)=O 392; ΔH 709 - 673 = 36 kJ/mol

CC(=O)OC(C=O)CN + [H][H] → CC=O + NCC(O)C=O; broken C-O in CC(=O)OC(C=O)CN 415, H-H in [H][H] 435; formed C-H in CC=O 373, O-H in NCC(O)C=O 455; ΔH 850 - 828 = 22 kJ/mol

CC(C)C(C)C=O + BrBr → CBr + CC(Br)C(C)C=O; broken C-C in CC(C)C(C)C=O 366, Br-Br in BrBr 192; formed C-Br in CBr 294, C-Br in CC(Br)C(C)C=O 292; ΔH 558 - 586 = -28 kJ/mol